Calculated bond lengths and angles (gas phase, atoms numbered as in the SMILES, hydrogens last)

**O=C(Nc1ccnnc1)c1ncn[nH]1**

| bond | length (Å) |
| --- | --- |
| O1=C2 | 1.216 |
| C2-N3 | 1.360 |
| N3-C4 | 1.392 |
| C4:C5 | 1.381 |
| C5:C6 | 1.394 |
| C6:N7 | 1.329 |
| N7:N8 | 1.336 |
| N8:C9 | 1.322 |
| C2-C10 | 1.480 |
| C10:N11 | 1.321 |
| N11:C12 | 1.358 |
| C12:N13 | 1.324 |
| N13:N14 | 1.344 |
| C9:C4 | 1.402 |
| N14:C10 | 1.337 |

| angle | value (degrees) |
| --- | --- |
| O1-C2-N3 | 126.7 |
| O1-C2-C10 | 121.2 |
| N3-C2-C10 | 112.0 |
| C2-N3-C4 | 127.1 |
| N3-C4-C5 | 125.4 |
| N3-C4-C9 | 117.9 |
| C5-C4-C9 | 116.7 |
| C4-C5-C6 | 116.0 |
| C5-C6-N7 | 125.2 |
| C6-N7-N8 | 118.4 |
| N7-N8-C9 | 119.6 |
| N8-C9-C4 | 124.1 |
| C2-C10-N11 | 127.2 |
| C2-C10-N14 | 122.5 |

**NS(=O)(=O)[C@@H]1SC[C@@H](C#CCC(=O)c2n[nH]c(C(F)(F)F)n2)S1**

| bond | length (Å) |
| --- | --- |
| N1-S2 | 1.640 |
| S2=O3 | 1.427 |
| S2=O4 | 1.428 |
| S2-C5 | 1.803 |
| C5-S6 | 1.792 |
| S6-C7 | 1.803 |
| C7-C8 | 1.529 |
| C8-C9 | 1.456 |
| C9#C10 | 1.206 |
| C10-C11 | 1.459 |
| C11-C12 | 1.523 |
| C12=O13 | 1.205 |
| C12-C14 | 1.491 |
| C14:N15 | 1.326 |
| N15:N16 | 1.339 |
| N16:C17 | 1.343 |
| C17-C18 | 1.497 |
| C18-F19 | 1.330 |
| C18-F20 | 1.338 |
| C18-F21 | 1.327 |
| C17:N22 | 1.310 |
| C8-S23 | 1.835 |
| S23-C5 | 1.812 |
| N22:C14 | 1.363 |

| angle | value (degrees) |
| --- | --- |
| N1-S2-O3 | 106.9 |
| N1-S2-O4 | 109.4 |
| N1-S2-C5 | 101.5 |
| O3-S2-O4 | 121.8 |
| O3-S2-C5 | 107.1 |
| O4-S2-C5 | 108.3 |
| S2-C5-S6 | 109.8 |
| S2-C5-S23 | 110.9 |
| S6-C5-S23 | 110.6 |
| C5-S6-C7 | 93.5 |
| S6-C7-C8 | 107.3 |
| C7-C8-C9 | 111.5 |
| C7-C8-S23 | 107.4 |
| C9-C8-S23 | 111.3 |